**Conformers (calculated, isolated molecules, atoms numbered as in the SMILES, hydrogens last, ±0.4 kJ/mol)**

COC[C@@H]1C[C@@H]1/C=C\[SiH3]:

{"conformer": "1", "shape": "C1-O2-C3-C4 -176°; O2-C3-C4-C5 152°; C5-C6-C7-C8 -150°", "relative_energy_kj_per_mol": 0.00}
{"conformer": "2", "shape": "C1-O2-C3-C4 -71°; O2-C3-C4-C5 168°; C5-C6-C7-C8 153°", "relative_energy_kj_per_mol": 1.77}
{"conformer": "3", "shape": "C1-O2-C3-C4 -180°; O2-C3-C4-C5 -89°; C5-C6-C7-C8 153°", "relative_energy_kj_per_mol": 2.05}
{"conformer": "4", "shape": "C1-O2-C3-C4 177°; O2-C3-C4-C5 12°; C5-C6-C7-C8 151°", "relative_energy_kj_per_mol": 2.36}
{"conformer": "5", "shape": "C1-O2-C3-C4 180°; O2-C3-C4-C5 151°; C5-C6-C7-C8 44°", "relative_energy_kj_per_mol": 2.56}

COC[C@@H]1C[C@H]1/C=C\[SiH3]:

{"conformer": "1", "shape": "C1-O2-C3-C4 -65°; O2-C3-C4-C5 162°; C5-C6-C7-C8 -152°", "relative_energy_kj_per_mol": 0.00}
{"conformer": "2", "shape": "C1-O2-C3-C4 180°; O2-C3-C4-C5 151°; C5-C6-C7-C8 -148°", "relative_energy_kj_per_mol": 1.21}
{"conformer": "3", "shape": "C1-O2-C3-C4 178°; O2-C3-C4-C5 32°; C5-C6-C7-C8 -148°", "relative_energy_kj_per_mol": 1.35}
{"conformer": "4", "shape": "C1-O2-C3-C4 178°; O2-C3-C4-C5 151°; C5-C6-C7-C8 -42°", "relative_energy_kj_per_mol": 8.27}
{"conformer": "5", "shape": "C1-O2-C3-C4 -179°; O2-C3-C4-C5 -83°; C5-C6-C7-C8 112°", "relative_energy_kj_per_mol": 8.42}

COC[C@@H]1C[C@@H]1/C=C/c1ccc(Cl)cc1:

{"conformer": "1", "shape": "C1-O2-C3-C4 176°; O2-C3-C4-C5 12°; C5-C6-C7-C8 152°; C7-C8-C9-C10 9°", "relative_energy_kj_per_mol": 0.00}
{"conformer": "2", "shape": "C1-O2-C3-C4 177°; O2-C3-C4-C5 15°; C5-C6-C7-C8 149°; C7-C8-C9-C10 166°", "relative_energy_kj_per_mol": 0.24}
{"conformer": "3", "shape": "C1-O2-C3-C4 180°; O2-C3-C4-C5 -80°; C5-C6-C7-C8 21°; C7-C8-C9-C10 15°", "relative_energy_kj_per_mol": 3.52}
{"conformer": "4", "shape": "C1-O2-C3-C4 179°; O2-C3-C4-C5 -81°; C5-C6-C7-C8 19°; C7-C8-C9-C10 -179°", "relative_energy_kj_per_mol": 3.71}
{"conformer": "5", "shape": "C1-O2-C3-C4 69°; O2-C3-C4-C5 144°; C5-C6-C7-C8 24°; C7-C8-C9-C10 24°", "relative_energy_kj_per_mol": 4.07}

COC[C@@H]1C[C@H]1/C=C\c1ccc(Cl)cc1:

{"conformer": "1", "shape": "C1-O2-C3-C4 179°; O2-C3-C4-C5 148°; C5-C6-C7-C8 -166°; C7-C8-C9-C10 -37°", "relative_energy_kj_per_mol": 0.00}
{"conformer": "2", "shape": "C1-O2-C3-C4 66°; O2-C3-C4-C5 137°; C5-C6-C7-C8 -164°; C7-C8-C9-C10 -35°", "relative_energy_kj_per_mol": 3.05}
{"conformer": "3", "shape": "C1-O2-C3-C4 -67°; O2-C3-C4-C5 161°; C5-C6-C7-C8 -148°; C7-C8-C9-C10 46°", "relative_energy_kj_per_mol": 5.66}
{"conformer": "4", "shape": "C1-O2-C3-C4 -178°; O2-C3-C4-C5 41°; C5-C6-C7-C8 120°; C7-C8-C9-C10 -147°", "relative_energy_kj_per_mol": 9.27}
{"conformer": "5", "shape": "C1-O2-C3-C4 71°; O2-C3-C4-C5 156°; C5-C6-C7-C8 128°; C7-C8-C9-C10 39°", "relative_energy_kj_per_mol": 10.28}

COC[C@@H]1C[C@@H]1/C=C\c1ccncc1:

{"conformer": "1", "shape": "C1-O2-C3-C4 -179°; O2-C3-C4-C5 152°; C5-C6-C7-C8 175°; C7-C8-C9-C10 -142°", "relative_energy_kj_per_mol": 0.00}
{"conformer": "2", "shape": "C1-O2-C3-C4 175°; O2-C3-C4-C5 17°; C5-C6-C7-C8 168°; C7-C8-C9-C10 35°", "relative_energy_kj_per_mol": 4.86}
{"conformer": "3", "shape": "C1-O2-C3-C4 179°; O2-C3-C4-C5 152°; C5-C6-C7-C8 48°; C7-C8-C9-C10 -148°", "relative_energy_kj_per_mol": 5.36}
{"conformer": "4", "shape": "C1-O2-C3-C4 74°; O2-C3-C4-C5 147°; C5-C6-C7-C8 172°; C7-C8-C9-C10 39°", "relative_energy_kj_per_mol": 6.84}

COC[C@@H]1C[C@H]1/C=C\c1ccncc1:

{"conformer": "1", "shape": "C1-O2-C3-C4 180°; O2-C3-C4-C5 148°; C5-C6-C7-C8 -167°; C7-C8-C9-C10 145°", "relative_energy_kj_per_mol": 0.00}
{"conformer": "2", "shape": "C1-O2-C3-C4 66°; O2-C3-C4-C5 138°; C5-C6-C7-C8 -165°; C7-C8-C9-C10 147°", "relative_energy_kj_per_mol": 3.20}
{"conformer": "3", "shape": "C1-O2-C3-C4 -179°; O2-C3-C4-C5 -84°; C5-C6-C7-C8 -159°; C7-C8-C9-C10 -40°", "relative_energy_kj_per_mol": 6.28}
{"conformer": "4", "shape": "C1-O2-C3-C4 72°; O2-C3-C4-C5 156°; C5-C6-C7-C8 126°; C7-C8-C9-C10 39°", "relative_energy_kj_per_mol": 11.43}